# Electron affinities of radicals (computed, isolated molecules, 298.15 K, from a machine-learned potential, ±0.6 kcal/mol)

| radical | anion | electron affinity (kcal/mol) |
| --- | --- | --- |
| CN(C)c1cccc(C[CH]S(C)(=O)=O)c1 | CN(C)c1cccc(C[CH-]S(C)(=O)=O)c1 | 46.9 |
| [CH2]S(=O)(=O)CCc1cccc(N(C)C)c1 | [CH2-]S(=O)(=O)CCc1cccc(N(C)C)c1 | 50.9 |
| [CH2]S(=O)(=O)c1ccc(C2CC2)cc1 | [CH2-]S(=O)(=O)c1ccc(C2CC2)cc1 | 53.2 |
| C[Si](C)(C)N1CC1c1ccc([NH])cc1 | C[Si](C)(C)N1CC1c1ccc([NH-])cc1 | 40.1 |
| [O]B(O)N1CCCCC1 | [O-]B(O)N1CCCCC1 | 67.8 |
| C[Si](C)(C)C([O])CC(F)F | C[Si](C)(C)C([O-])CC(F)F | 47.1 |
| [CH2]C(=O)Oc1cccc(CCC=C)c1 | C=CCCc1cccc(OC([CH2-])=O)c1 | 51.6 |
| [O]C(=O)CC(O)C=CO | O=C([O-])CC(O)C=CO | 97.5 |
| O=C(O)[CH]C(O)C=CO | O=C(O)[CH-]C(O)C=CO | 56.2 |
| [O]C=CC(O)CC(=O)O | O=C(O)CC(O)C=C[O-] | 60.6 |
| [O]B(O)c1cccc(CCl)c1 | [O-]B(O)c1cccc(CCl)c1 | 80.3 |
| C=C[C](OCC=CC1CC1)C(C)=O | C=C[C-](OCC=CC1CC1)C(C)=O | 38.8 |
| [CH2]C(=O)C(C=C)OCC=CC1CC1 | C=CC(OCC=CC1CC1)C([CH2-])=O | 48.8 |
| COc1nnn([Si](C)([CH]C(=O)O)CC(C)c2nn[nH]n2)n1 | COc1nnn([Si](C)([CH-]C(=O)O)CC(C)c2nn[nH]n2)n1 | 67.0 |